**Computed isomers (gas phase, 298.15 K)**

C16H16OS (±0.8 kcal/mol):

| isomer | relative enthalpy (kcal/mol) |
| --- | --- |
| CSc1cccc(Cc2ccccc2)c1C(C)=O | 0.0 |
| Cc1ccccc1Cc1ccc2c(c1)COCS2 | 5.9 |
| C=C(C)Cc1cc(CC(=O)c2ccccc2)cs1 | 14.0 |
| COc1ccc(-c2cccc(/C=C\SC)c2)cc1 | 19.4 |
| Cc1ccc(/C=C/c2cccc([S@](C)=O)c2)cc1 | 22.4 |
| C[S@](=O)c1cccc(/C=C/Cc2ccccc2)c1 | 27.3 |

C10H10F3NOS (±0.3 kcal/mol):

| isomer | relative enthalpy (kcal/mol) |
| --- | --- |
| C=C[C@H](N/C=C\OC(F)(F)F)c1cccs1 | 0.0 |
| C=C[C@H](N/C=C/OC(F)(F)F)c1cccs1 | 1.5 |

C12H19N9O3 (±0.3 kcal/mol):

| isomer | relative enthalpy (kcal/mol) |
| --- | --- |
| CCc1nc(N(C/C=N\O)[C@H](N)CC(=O)n2ncnn2)cn1CO | 0.0 |
| CCc1nc(N(C/C=N/O)[C@H](N)CC(=O)n2ncnn2)cn1CO | 3.7 |

C6H14N2O2 (±0.5 kcal/mol):

| isomer | relative enthalpy (kcal/mol) |
| --- | --- |
| NC[C@H]1CN(CO)CCO1 | 0.0 |
| NCN1CCO[C@H](CO)C1 | 0.0 |
| CON1CCO[C@H](CN)C1 | 34.9 |